Bonds broken and formed (calculated, gas phase, 298.15 K, bond dissociation enthalpies in kJ/mol, machine-learned potential, ±3 kJ/mol):

C=CC(C=C)OC=Cc1cccs1 + chlorine (ClCl) → C=CC(C=C)OC=Cc1sccc1Cl + hydrogen chloride (Cl); broken C-H in C=CC(C=C)OC=Cc1cccs1 483, Cl-Cl in chlorine (ClCl) 242; formed C-Cl in C=CC(C=C)OC=Cc1sccc1Cl 408, H-Cl in hydrogen chloride (Cl) 431; ΔH 725 - 839 = -114 kJ/mol